Bonds broken and formed (computed, gas phase, 298.15 K, bond dissociation enthalpies in kJ/mol, ±2 kJ/mol):

CC(C)c1ncon1 + hydrogen chloride, Cl -> CC(C)(Cl)c1ncon1 + hydrogen, [H][H]
Broken: C-H in CC(C)c1ncon1 367.0, Cl-H in hydrogen chloride, Cl 431.1
Formed: C-Cl in CC(C)(Cl)c1ncon1 299.4, H-H in hydrogen, [H][H] 435.4
ΔH = 798.1 - 734.8 = 63.3 kJ/mol

CC(C)c1nn[nH]n1 + water, O -> methanol, CO + CCc1nn[nH]n1
Broken: C-C in CC(C)c1nn[nH]n1 335.3, O-H in water, O 496.4
Formed: C-O in methanol, CO 384.1, C-H in CCc1nn[nH]n1 379.5
ΔH = 831.7 - 763.6 = 68.1 kJ/mol